## Geometry, computed (gas phase, Å, at the energy minimum)

### O=S(=O)(c1ccc2ccncc2c1)c1c(/C=N/O)oc2c1CC2, C16H12N2O4S

Rotational constants (GHz): 0.387, 0.152, 0.135

35
C16H12N2O4S
O 2.287 1.910 -0.454
S 1.349 1.536 0.559
O 1.493 1.994 1.909
C 1.264 -0.224 0.589
C 0.666 -0.866 1.700
C 0.576 -2.231 1.725
C 1.076 -3.001 0.644
C 1.017 -4.412 0.599
C 1.527 -5.071 -0.488
N 2.104 -4.450 -1.554
C 2.169 -3.141 -1.521
C 1.673 -2.345 -0.456
C 1.762 -0.934 -0.471
C -0.233 1.978 -0.017
C -1.300 2.472 0.717
C -1.422 2.760 2.128
N -2.548 3.154 2.594
O -2.445 3.366 3.966
O -2.396 2.693 -0.078
C -1.986 2.306 -1.309
C -0.727 1.870 -1.355
C -0.787 1.681 -2.868
C -2.286 2.212 -2.782
H 0.304 -0.267 2.524
H 0.128 -2.736 2.570
H 0.575 -4.965 1.417
H 1.492 -6.150 -0.545
H 2.633 -2.651 -2.369
H 2.228 -0.418 -1.300
H -0.545 2.634 2.751
H -3.327 3.666 4.198
H -0.127 2.329 -3.439
H -0.699 0.655 -3.218
H -2.452 3.157 -3.293
H -3.045 1.490 -3.075

### O=S(=O)(c1ccc2ccncc2c1)c1c(/C=N\O)oc2c1CC2, C16H12N2O4S

Rotational constants (GHz): 0.409, 0.149, 0.139

35
C16H12N2O4S
O -2.165 1.832 -1.032
S -1.865 0.435 -0.984
O -2.848 -0.545 -1.340
C -1.294 0.061 0.642
C -1.091 -1.292 1.004
C -0.640 -1.596 2.260
C -0.383 -0.562 3.197
C 0.080 -0.800 4.510
C 0.296 0.263 5.348
N 0.089 1.562 4.999
C -0.343 1.794 3.782
C -0.599 0.783 2.822
C -1.058 1.086 1.519
C -0.436 0.186 -1.951
C -0.092 -0.922 -2.721
C -0.841 -2.143 -2.931
N -0.518 -3.228 -3.536
O 0.764 -3.204 -4.072
O 1.130 -0.743 -3.322
C 1.529 0.474 -2.896
C 0.665 1.082 -2.080
C 1.530 2.338 -2.009
C 2.537 1.589 -2.989
H -1.305 -2.073 0.287
H -0.484 -2.625 2.553
H 0.260 -1.811 4.849
H 0.650 0.106 6.357
H -0.509 2.831 3.510
H -1.233 2.110 1.217
H -1.837 -2.149 -2.512
H 0.827 -4.074 -4.473
H 1.949 2.565 -1.031
H 1.081 3.229 -2.439
H 3.521 1.388 -2.572
H 2.634 2.057 -3.966

### O=S(=O)(c1ccc2cncnc2c1)[C@H]1C[C@H](Cl)[C@@H]2CCC[C@@H]2[C@H]1Cl, C17H18Cl2N2O2S

Rotational constants (GHz): 0.390, 0.115, 0.113

42
C17H18Cl2N2O2S
O 1.733 -0.886 2.499
S 1.211 0.299 1.884
O 1.802 1.583 2.129
C -0.501 0.401 2.328
C -1.070 1.670 2.576
C -2.384 1.752 2.954
C -3.157 0.573 3.074
C -4.525 0.565 3.438
N -5.226 -0.537 3.539
C -4.559 -1.697 3.277
N -3.303 -1.837 2.938
C -2.578 -0.688 2.830
C -1.213 -0.764 2.467
C 1.321 0.004 0.116
C 0.514 -1.194 -0.363
C 0.949 -1.574 -1.773
Cl 2.591 -2.324 -1.686
C 0.873 -0.394 -2.744
C 1.640 -0.599 -4.057
C 3.021 0.076 -3.866
C 2.961 0.835 -2.526
C 1.463 0.920 -2.209
C 1.123 1.231 -0.758
Cl -0.588 1.802 -0.683
H -0.453 2.550 2.470
H -2.842 2.710 3.159
H -5.035 1.500 3.643
H -5.148 -2.599 3.364
H -0.759 -1.733 2.325
H 2.385 -0.257 0.067
H -0.548 -0.940 -0.387
H 0.656 -2.038 0.308
H 0.321 -2.379 -2.147
H -0.196 -0.265 -2.931
H 1.094 -0.110 -4.863
H 1.726 -1.653 -4.315
H 3.822 -0.659 -3.857
H 3.220 0.763 -4.688
H 3.493 0.281 -1.754
H 3.407 1.827 -2.586
H 1.043 1.726 -2.815
H 1.714 2.060 -0.378

### O=S(=O)(c1ccc2nccnc2c1)[C@H]1CCc2c[nH]cc2O1, C15H13N3O3S

Rotational constants (GHz): 0.625, 0.159, 0.138

35
C15H13N3O3S
O -0.673 -1.250 1.829
S -1.326 -0.257 1.027
O -2.723 0.026 1.195
C -1.026 -0.663 -0.666
C 0.189 -1.302 -1.008
C 0.436 -1.621 -2.316
C -0.520 -1.312 -3.313
N -0.250 -1.641 -4.608
C -1.174 -1.331 -5.482
C -2.389 -0.691 -5.123
N -2.677 -0.365 -3.888
C -1.732 -0.676 -2.957
C -1.976 -0.350 -1.602
C -0.459 1.330 1.201
C -0.610 1.889 2.612
C 0.154 1.082 3.665
C 1.500 0.755 3.106
C 2.673 0.343 3.697
N 3.600 0.147 2.713
C 3.058 0.423 1.481
C 1.761 0.801 1.718
O 0.867 1.195 0.752
H 0.898 -1.535 -0.226
H 1.349 -2.111 -2.621
H -0.984 -1.581 -6.519
H -3.121 -0.455 -5.885
H -2.909 0.122 -1.327
H -0.962 1.975 0.480
H -0.220 2.907 2.574
H -1.673 1.946 2.844
H -0.391 0.168 3.901
H 0.234 1.668 4.580
H 2.910 0.166 4.731
H 4.544 -0.150 2.866
H 3.622 0.349 0.570

### O=S(=O)(c1ccc2nccnc2c1)c1cccc2nc(F)cnc12, C16H9FN4O2S

Rotational constants (GHz): 0.332, 0.173, 0.134

33
C16H9FN4O2S
O -0.331 -2.540 -1.664
S -0.409 -2.305 -0.258
O -0.909 -3.316 0.626
C -1.357 -0.846 0.027
C -1.797 -0.569 1.343
C -2.533 0.560 1.584
C -2.855 1.435 0.519
N -3.590 2.552 0.785
C -3.855 3.319 -0.243
C -3.412 3.024 -1.559
N -2.704 1.960 -1.844
C -2.416 1.140 -0.793
C -1.651 -0.025 -1.029
C 1.209 -1.883 0.346
C 1.715 -2.622 1.386
C 3.016 -2.371 1.872
C 3.788 -1.382 1.319
C 3.280 -0.605 0.256
N 4.064 0.383 -0.274
C 3.533 1.052 -1.233
F 4.250 2.023 -1.786
C 2.228 0.839 -1.749
N 1.464 -0.098 -1.259
C 1.981 -0.848 -0.244
H -1.560 -1.262 2.137
H -2.892 0.808 2.573
H -4.439 4.213 -0.059
H -3.657 3.693 -2.374
H -1.303 -0.249 -2.026
H 1.104 -3.401 1.818
H 3.400 -2.968 2.686
H 4.787 -1.168 1.672
H 1.851 1.457 -2.553

### O=S(=O)(c1cccc(F)c1)c1ccccc1NO, C12H10FNO3S

Rotational constants (GHz): 0.556, 0.298, 0.258

28
C12H10FNO3S
O -1.456 0.127 2.550
S -1.246 0.534 1.194
O -2.037 1.591 0.622
C -1.444 -0.897 0.177
C -1.185 -2.149 0.727
C -1.326 -3.276 -0.071
C -1.716 -3.155 -1.401
C -1.966 -1.892 -1.909
F -2.350 -1.775 -3.187
C -1.841 -0.745 -1.147
C 0.454 0.949 1.008
C 1.320 0.535 2.019
C 2.678 0.797 1.928
C 3.161 1.476 0.814
C 2.308 1.899 -0.194
C 0.937 1.647 -0.115
N 0.068 2.010 -1.152
O 0.622 3.008 -1.991
H -0.900 -2.228 1.766
H -1.138 -4.256 0.343
H -1.835 -4.017 -2.039
H -2.056 0.226 -1.564
H 0.904 0.021 2.873
H 3.346 0.481 2.715
H 4.217 1.689 0.729
H 2.686 2.445 -1.044
H -0.811 2.363 -0.792
H 0.609 2.595 -2.858